# Conformers (computed, isolated molecules, atoms numbered as in the SMILES, hydrogens last, machine-learned potential, ±0.4 kJ/mol)

## CC(=O)N/C=C(\C)CC(=O)O

conformer	shape	ΔE (kJ/mol)
1	C1-C2-N4-C5 176°; C2-N4-C5-C6 176°; C5-C6-C8-C9 -114°; C6-C8-C9-O10 3°; C8-C9-O11-H22 -180°	0.00
2	C1-C2-N4-C5 -180°; C2-N4-C5-C6 175°; C5-C6-C8-C9 -115°; C6-C8-C9-O10 5°; C8-C9-O11-H22 -179°	0.09
3	C1-C2-N4-C5 178°; C2-N4-C5-C6 -178°; C5-C6-C8-C9 110°; C6-C8-C9-O10 82°; C8-C9-O11-H22 177°	2.49
4	C1-C2-N4-C5 -177°; C2-N4-C5-C6 -175°; C5-C6-C8-C9 115°; C6-C8-C9-O10 83°; C8-C9-O11-H22 177°	2.90

## CC(=O)N/C=C(\C)CF

conformer	shape	ΔE (kJ/mol)
1	C1-C2-N4-C5 179°; C2-N4-C5-C6 -177°; C5-C6-C8-F9 119°	0.00
2	C1-C2-N4-C5 -1°; C2-N4-C5-C6 179°; C5-C6-C8-F9 -118°	5.88
3	C1-C2-N4-C5 178°; C2-N4-C5-C6 -179°; C5-C6-C8-F9 0°	8.14
4	C1-C2-N4-C5 0°; C2-N4-C5-C6 -180°; C5-C6-C8-F9 0°	9.77
5	C1-C2-N4-C5 173°; C2-N4-C5-C6 55°; C5-C6-C8-F9 -121°	14.24

## CC(=O)N/C=C(\C)F

conformer	shape	ΔE (kJ/mol)
1	C1-C2-N4-C5 178°; C2-N4-C5-C6 -179°	0.00
2	C1-C2-N4-C5 172°; C2-N4-C5-C6 57°	4.62
3	C1-C2-N4-C5 0°; C2-N4-C5-C6 -180°	5.64
4	C1-C2-N4-C5 6°; C2-N4-C5-C6 -78°	8.63

## CC(=O)N/C=C(/C)N

conformer	shape	ΔE (kJ/mol)
1	C1-C2-N4-C5 177°; C2-N4-C5-C6 46°; C5-C6-N8-H17 -165°; hydrogen bond N8-H···O3 1.91 Å	0.00
2	C1-C2-N4-C5 -170°; C2-N4-C5-C6 -169°; C5-C6-N8-H17 43°	5.13
3	C1-C2-N4-C5 9°; C2-N4-C5-C6 -84°; C5-C6-N8-H17 -20°	7.04
4	C1-C2-N4-C5 8°; C2-N4-C5-C6 -139°; C5-C6-N8-H17 155°	8.51

## CC(=O)N/C=C(\C)N

conformer	shape	ΔE (kJ/mol)
1	C1-C2-N4-C5 -178°; C2-N4-C5-C6 -171°; C5-C6-N8-H17 -10°	0.00
2	C1-C2-N4-C5 -174°; C2-N4-C5-C6 -62°; C5-C6-N8-H17 -22°	3.85
3	C1-C2-N4-C5 -174°; C2-N4-C5-C6 -60°; C5-C6-N8-H17 144°	5.02
4	C1-C2-N4-C5 -1°; C2-N4-C5-C6 174°; C5-C6-N8-H17 -13°	8.81

## CC(=O)N/C=C(/C)c1ccc(Cl)cc1

conformer	shape	ΔE (kJ/mol)
1	C1-C2-N4-C5 176°; C2-N4-C5-C6 -180°; C5-C6-C8-C9 -55°	0.00
2	C1-C2-N4-C5 1°; C2-N4-C5-C6 -180°; C5-C6-C8-C9 -127°	8.01